## Reaction enthalpies from bond strengths (computed, gas phase, 298.15 K, bond dissociation enthalpies in kJ/mol, ±1.9 kJ/mol)

C=C=CC(C)=O + chloromethane, CCl -> methane, C + C=C=CC(=O)CCl: ΔH 0.0 kJ/mol
  broken: H-C in C=C=CC(C)=O 403.8, C-Cl in chloromethane, CCl 349.7
  formed: H-C in methane, C 438.0, C-Cl in C=C=CC(=O)CCl 315.5